# Bond strengths of C#CCCC(C)OP(=O)(OC)OC, computed (gas phase, 298.15 K, ±2 kJ/mol)

bond: radicals formed, bond dissociation enthalpy (kJ/mol)
C-H: [C]#CCCC(C)OP(=O)(OC)OC + [H], 550.8
C-C: [C]#C + [CH2]CC(C)OP(=O)(OC)OC, 523.9
O-P: C#CCCC(C)[O] + CO[P](=O)OC, 475.6
O-P: C#CCCC(C)O[P](=O)OC + C[O], 472.3
C-H: C#CCCC([CH2])OP(=O)(OC)OC + [H], 426.5
C-H: C#CC[CH]C(C)OP(=O)(OC)OC + [H], 423.3
C-H: C#CCCC(C)OP(=O)(O[CH2])OC + [H], 415.3
C-H: C#CCC[C](C)OP(=O)(OC)OC + [H], 410.9
C-O: C#CCC[CH]C + COP([O])(=O)OC, 393.3
C-C: C#CCC[CH]OP(=O)(OC)OC + [CH3], 381.4
C-C: C#CC[CH2] + C[CH]OP(=O)(OC)OC, 380.9
C-O: C#CCCC(C)OP([O])(=O)OC + [CH3], 373.2
C-H: C#C[CH]CC(C)OP(=O)(OC)OC + [H], 370.3
C-C: C#C[CH2] + [CH2]C(C)OP(=O)(OC)OC, 334.7